Computed electron affinities of radicals (gas phase, 298.15 K, from a machine-learned potential, ±0.02 eV)

{"radical": "[NH]CN1CCC(C(=O)O)C1", "anion": "[NH-]CN1CCC(C(=O)O)C1", "electron_affinity_ev": 1.138}
{"radical": "NCN1CC[C](C(=O)O)C1", "anion": "NCN1CC[C-](C(=O)O)C1", "electron_affinity_ev": 1.661}
{"radical": "NCN1CCC(C([O])=O)C1", "anion": "NCN1CCC(C(=O)[O-])C1", "electron_affinity_ev": 3.520}